Vibrations of CN(C)c1cccc(/C=C(\Cl)C2CCNCC2)c1, C15H21ClN2, computed (gas phase, harmonic)

Harmonic vibrations (cm^-1): 16, 31, 48, 61, 85, 102, 136, 165, 175, 188, 200, 231, 251, 254, 289, 302, 369, 373, 415, 433, 455, 463, 487, 523, 549, 573, 587, 614, 664, 694, 706, 741, 785, 801, 827, 856, 858, 876, 895, 905, 929, 933, 980, 1000, 1000, 1021, 1030, 1070, 1086, 1117, 1119, 1134, 1140, 1156, 1159, 1173, 1184, 1185, 1199, 1231, 1240, 1266, 1273, 1300, 1320, 1324, 1336, 1356, 1357, 1364, 1372, 1380, 1408, 1429, 1449, 1476, 1479, 1488, 1491, 1493, 1497, 1504, 1505, 1514, 1518, 1533, 1538, 1622, 1652, 1688, 2927, 2928, 2982, 2989, 3014, 3045, 3046, 3084, 3085, 3087, 3088, 3099, 3102, 3133, 3142, 3142, 3178, 3195, 3225, 3258, 3541
Zero-point energy: 9.193 eV
Entropy at 298.15 K (vibrations below 60 cm^-1 counted as 60): 565.1 J/(mol K)
Rotational constants (GHz): 0.924, 0.160, 0.145